Geometry and vibrations of CC=C=CS, C4H6S (computed, gas phase, Å, at the energy minimum)

11
CC=C=CS
C 1.3162 1.0115 -0.8086
C 0.1654 0.0553 -0.9375
C -0.3215 -0.6533 0.0500
C -0.8177 -1.3423 1.0427
S -2.1263 -0.8236 2.1114
H 2.1422 0.7025 -1.4491
H 1.6704 1.0585 0.2178
H 1.0182 2.0122 -1.1220
H -0.2809 -0.0568 -1.9205
H -0.4433 -2.3282 1.2852
H -2.3227 0.3642 1.5305

Harmonic vibrations (cm^-1): 110, 149, 186, 212, 290, 479, 537, 704, 708, 875, 900, 964, 1060, 1098, 1147, 1281, 1409, 1423, 1493, 1507, 2017, 2712, 3039, 3102, 3129, 3144, 3175
Zero-point energy: 52.7 kcal/mol
Entropy at 298.15 K (vibrations below 60 cm^-1 counted as 60): 335.6 J/(mol K)
Rotational constants (GHz): 14.810, 1.561, 1.500